**Calculated conformers (isolated molecules, atoms numbered as in the SMILES, hydrogens last, machine-learned potential, ±0.004 eV)**

CN(C)c1ccc(-c2ccc(C(F)(F)F)cc2)[nH]1:

conformer	shape	energy above the lowest (eV)
1	C1-N2-C4-C5 -123°; C6-C7-C8-C9 -20°; C10-C11-C12-F13 -70°	0.000
2	C1-N2-C4-C5 -5°; C6-C7-C8-C9 -14°; C10-C11-C12-F13 -72°	0.015
3	C1-N2-C4-C5 115°; C6-C7-C8-C9 -18°; C10-C11-C12-F13 -79°	0.016

CN(C)c1ccc([C@H]2CO2)[nH]1:

conformer	shape	energy above the lowest (eV)
1	C1-N2-C4-C5 -12°; C6-C7-C8-C9 127°	0.000
2	C1-N2-C4-C5 122°; C6-C7-C8-C9 131°	0.000
3	C1-N2-C4-C5 13°; C6-C7-C8-C9 -58°	0.105

CN(C)c1ccc(Cc2ccccc2)[nH]1:

conformer	shape	energy above the lowest (eV)
1	C1-N2-C4-C5 -121°; C6-C7-C8-C9 -135°; C7-C8-C9-C10 -126°	0.000
2	C1-N2-C4-C5 -5°; C6-C7-C8-C9 139°; C7-C8-C9-C10 -64°	0.002
3	C1-N2-C4-C5 -10°; C6-C7-C8-C9 -124°; C7-C8-C9-C10 -141°	0.002
4	C1-N2-C4-C5 -11°; C6-C7-C8-C9 -125°; C7-C8-C9-C10 -123°	0.004
5	C1-N2-C4-C5 -14°; C6-C7-C8-C9 -139°; C7-C8-C9-C10 -109°	0.007